One bond to hydrogen stretched or pressed: computed positions (Å) and forces (eV/Å, ±0.009); atoms in the order of the SMILES, hydrogens last

molecule	bond	relaxed length (Å)	length (Å)	force on H, away from its neighbour (eV/Å)	energy above the relaxed shape (eV)
OB(O)[C@H](F)CC1CCC1	C9–H20	1.087	0.956	6.446	0.370
CC(C)[C@H]1COOC[C@H]2CCC[C@@]21Cl	C9–H27	1.094	0.963	6.182	0.358

## OB(O)[C@H](F)CC1CCC1

atom x y z Fx Fy Fz
O1 0.764 0.351 -3.791 -0.011 0.008 0.018
B2 0.322 1.093 -2.744 0.014 -0.017 -0.010
O3 -0.480 2.168 -2.950 -0.001 0.004 0.003
C4 0.721 0.717 -1.257 0.011 0.006 -0.017
F5 1.562 -0.425 -1.319 -0.003 -0.002 -0.003
C6 -0.455 0.415 -0.352 0.002 0.028 0.040
C7 -0.061 0.081 1.072 -0.027 0.007 -0.074
C8 0.579 -1.291 1.387 0.041 0.070 0.024
C9 -0.215 -1.304 2.711 2.409 5.399 -1.849
C10 -1.175 -0.269 2.083 0.066 0.040 -0.005
H11 1.318 -0.370 -3.480 0.001 0.002 -0.004
H12 -0.662 2.310 -3.881 -0.002 0.001 -0.004
H13 1.329 1.506 -0.805 0.000 -0.003 0.000
H14 -1.101 1.298 -0.363 0.002 -0.007 -0.004
H15 -1.037 -0.409 -0.773 -0.007 -0.009 -0.008
H16 0.565 0.880 1.479 0.002 -0.002 0.006
H17 0.207 -2.048 0.697 -0.008 -0.010 0.003
H18 1.663 -1.354 1.426 -0.018 0.006 -0.009
H19 0.362 -0.863 3.522 0.044 0.095 -0.035
H20 -0.584 -2.135 3.007 -2.513 -5.612 1.936
H21 -2.007 -0.764 1.579 0.004 -0.005 0.005
H22 -1.563 0.528 2.714 -0.006 0.001 -0.014

## CC(C)[C@H]1COOC[C@H]2CCC[C@@]21Cl

atom x y z Fx Fy Fz
C1 -2.282 -1.646 -0.120 0.031 0.022 0.003
C2 -0.773 -1.880 -0.104 -0.009 0.017 0.018
C3 -0.433 -3.117 -0.934 0.010 -0.022 0.029
C4 0.092 -0.680 -0.548 -0.002 0.033 -0.025
C5 -0.081 -0.406 -2.048 0.021 0.012 0.011
O6 0.249 0.899 -2.482 -0.006 -0.006 0.000
O7 1.630 1.172 -2.131 0.014 -0.035 0.003
C8 1.543 2.120 -1.075 -0.117 0.116 -0.016
C9 1.242 1.462 0.251 -4.450 3.629 -1.183
C10 1.097 2.429 1.427 -0.070 0.074 -0.037
C11 0.319 1.634 2.500 -0.022 0.011 0.027
C12 -0.058 0.298 1.838 0.011 -0.021 -0.011
C13 -0.009 0.570 0.334 -0.129 0.090 -0.024
Cl14 -1.478 1.563 -0.067 -0.012 -0.014 0.000
H15 -2.791 -2.566 0.168 -0.011 -0.017 0.015
H16 -2.638 -1.374 -1.114 -0.006 -0.003 -0.010
H17 -2.588 -0.858 0.563 0.004 -0.010 -0.003
H18 -0.486 -2.099 0.928 -0.003 -0.003 -0.007
H19 -0.794 -3.022 -1.958 -0.004 0.001 -0.022
H20 -0.906 -4.000 -0.503 0.006 0.009 -0.008
H21 0.643 -3.293 -0.969 -0.003 -0.003 -0.004
H22 1.129 -1.004 -0.404 0.015 -0.008 0.006
H23 -1.130 -0.477 -2.336 -0.002 -0.001 0.004
H24 0.490 -1.139 -2.622 -0.012 0.001 0.002
H25 0.796 2.872 -1.331 0.025 0.002 -0.012
H26 2.527 2.591 -1.045 0.005 -0.005 -0.002
H27 1.969 0.859 0.440 4.671 -3.861 1.220
H28 0.532 3.308 1.115 0.016 -0.009 0.025
H29 2.069 2.770 1.780 0.014 -0.005 0.009
H30 -0.577 2.175 2.800 0.008 -0.007 -0.009
H31 0.914 1.469 3.397 -0.003 0.001 0.002
H32 0.699 -0.460 2.058 -0.005 0.009 -0.003
H33 -1.022 -0.087 2.162 0.013 0.000 0.002